# Computed conformers of CC(=O)N[C@H]1C[C@]1(N)S[C@H]1C[C@H]1C(C)(C)CP(C)C (gas phase, atoms numbered as in the SMILES, hydrogens last, ±0.004 eV)

conformer: shape | ΔE (eV)
1: C1-C2-N4-C5 176°; C2-N4-C5-C6 171°; C6-C7-N8-H27 -88°; C6-C7-S9-C10 -158°; C7-S9-C10-C11 51° | 0.000
2: C1-C2-N4-C5 175°; C2-N4-C5-C6 173°; C6-C7-N8-H27 -87°; C6-C7-S9-C10 -159°; C7-S9-C10-C11 50° | 0.000
3: C1-C2-N4-C5 -177°; C2-N4-C5-C6 113°; C6-C7-N8-H27 166°; C6-C7-S9-C10 74°; C7-S9-C10-C11 80° | 0.071
4: C1-C2-N4-C5 -178°; C2-N4-C5-C6 113°; C6-C7-N8-H27 171°; C6-C7-S9-C10 -70°; C7-S9-C10-C11 -153° | 0.126
5: C1-C2-N4-C5 168°; C2-N4-C5-C6 -163°; C6-C7-N8-H27 -82°; C6-C7-S9-C10 -120°; C7-S9-C10-C11 -160° | 0.141